Calculated effects of one substituent (isolated molecules, 298.15 K, ±0.03 eV):

**Bond dissociation enthalpy**

substituent: molecule, product, bond dissociation enthalpy (eV)
dimethylamino: CC(CF)OC(=O)CN(C)C, [CH3] + CN(C)CC(=O)O[CH]CF, 3.874
H: CC(=O)OC(C)CF, CC(=O)O[CH]CF + [CH3], 3.882
methoxy: COCC(=O)OC(C)CF, COCC(=O)O[CH]CF + [CH3], 3.891
2-oxopropyl: CC(=O)CCC(=O)OC(C)CF, CC(=O)CCC(=O)O[CH]CF + [CH3], 3.897
carboxymethyl: CC(CF)OC(=O)CCC(=O)O, [CH3] + O=C(O)CCC(=O)O[CH]CF, 3.909
2-thienyl: CC(CF)OC(=O)Cc1cccs1, [CH3] + O=C(Cc1cccs1)O[CH]CF, 3.914
acetyl: CC(=O)CC(=O)OC(C)CF, CC(=O)CC(=O)O[CH]CF + [CH3], 3.919
carboxy: CC(CF)OC(=O)CC(=O)O, [CH3] + O=C(O)CC(=O)O[CH]CF, 3.940

**Deprotonation enthalpy**

substituent: molecule, product, deprotonation enthalpy (eV)
cyano: COC(=O)CNc1cccc(C#N)c1, COC(=O)C[N-]c1cccc(C#N)c1, 15.164
carbamoyl: COC(=O)CNc1cccc(C(N)=O)c1, COC(=O)C[N-]c1cccc(C(N)=O)c1, 15.404
ethynyl: C#Cc1cccc(NCC(=O)OC)c1, C#Cc1cccc([N-]CC(=O)OC)c1, 15.471
mercapto: COC(=O)CNc1cccc(S)c1, COC(=O)C[N-]c1cccc(S)c1, 15.472
methoxycarbonyl: COC(=O)CNc1cccc(C(=O)OC)c1, COC(=O)C[N-]c1cccc(C(=O)OC)c1, 15.473
fluoro: COC(=O)CNc1cccc(F)c1, COC(=O)C[N-]c1cccc(F)c1, 15.476
phenyl: COC(=O)CNc1cccc(-c2ccccc2)c1, COC(=O)C[N-]c1cccc(-c2ccccc2)c1, 15.544
aminomethyl: COC(=O)CNc1cccc(CN)c1, COC(=O)C[N-]c1cccc(CN)c1, 15.547
hydroxy: COC(=O)CNc1cccc(O)c1, COC(=O)C[N-]c1cccc(O)c1, 15.592
H: COC(=O)CNc1ccccc1, COC(=O)C[N-]c1ccccc1, 15.662
dimethylamino: COC(=O)CNc1cccc(N(C)C)c1, COC(=O)C[N-]c1cccc(N(C)C)c1, 15.689
amino: COC(=O)CNc1cccc(N)c1, COC(=O)C[N-]c1cccc(N)c1, 15.709

**Diels-Alder reaction with 1,3-butadiene with C=CC=C**

substituent: molecule, product, reaction enthalpy (eV)
phenoxy: C=CC(OC(=O)CCN)Oc1ccccc1, NCCC(=O)OC(Oc1ccccc1)C1CC=CCC1, -1.866
fluoro: C=CC(F)OC(=O)CCN, NCCC(=O)OC(F)C1CC=CCC1, -1.859
4-nitrophenyl: C=CC(OC(=O)CCN)c1ccc([N+](=O)[O-])cc1, NCCC(=O)OC(c1ccc([N+](=O)[O-])cc1)C1CC=CCC1, -1.825
propynyl: C=CC(C#CC)OC(=O)CCN, CC#CC(OC(=O)CCN)C1CC=CCC1, -1.821
4-methylphenyl: C=CC(OC(=O)CCN)c1ccc(C)cc1, Cc1ccc(C(OC(=O)CCN)C2CC=CCC2)cc1, -1.784
hydroxy: C=CC(O)OC(=O)CCN, NCCC(=O)OC(O)C1CC=CCC1, -1.781
H: C=CCOC(=O)CCN, NCCC(=O)OCC1CC=CCC1, -1.774